## Calculated conformers of CP(C)C1=C[C@H]1c1ccc(C#N)cc1 (isolated molecules, atoms numbered as in the SMILES, hydrogens last, from a machine-learned potential, ±0.4 kJ/mol)

conformer: shape | ΔE (kJ/mol)
- 1: C1-P2-C4-C5 -34°; C5-C6-C7-C8 18° | 0.00
- 2: C1-P2-C4-C5 141°; C5-C6-C7-C8 -148° | 1.33
- 3: C1-P2-C4-C5 -144°; C5-C6-C7-C8 25° | 4.14